Calculated enthalpies of isomers (gas phase, 298.15 K)

**C18H33NS (±0.04 eV)**

isomer: ΔH relative to the lowest isomer listed (eV)
CN(C)[C@@H]1CS[C@@H]2[C@H](CCC[C@H]2CC2CCCCC2)C1: 0.000
CN([C@@H]1CCCSCC1)[C@H]1CCC[C@@H]2CCCC[C@H]2C1: 0.432

**C11H19NOS2 (±0.011 eV)**

CC(=O)N[C@@H]1CCC[C@@H]2CCCS[C@@H]2S1: 0.000
CC(=O)N[C@@H]1CCC[C@@H]2CCCS[C@H]2S1: 0.008
CC(=O)N[C@@H]1CCC[C@H]2CCCS[C@@H]2S1: 0.019
CC(=O)N[C@@H]1CCC[C@H]2CCCS[C@H]2S1: 0.001

**C15H17F3N2O3 (±0.04 eV)**

O=C[C@@H]1CCCC[C@H]1/N=C/c1ccnc(OCOC(F)(F)F)c1: 0.000
O=C(OC(F)(F)F)[C@@H]1[C@@H]2CCCCC[C@@H]2[C@H]1Oc1ccnnc1: 0.963
C[C@@H]1CC[C@@H]2CO[C@@]21Cc1cc2c(nn1)[C@H](OC(F)(F)F)CO2: 1.330

**C7H11F2N5 (±0.01 eV)**

FC(F)[C@@H]1CCN[C@@H]1Cc1nnn[nH]1: 0.088
FC(F)[C@@H]1CCN[C@H]1Cc1nnn[nH]1: 0.000

**C11H19N5O5S (±0.04 eV)**

COC(=O)c1n[nH]c([C@@H](C=O)CN(C)[C@H](C)N)c1S(N)(=O)=O: 0.000
CC[C@@H]1O[C@](CO)(CS(N)(=O)=O)CC[C@H]1C(=O)c1nnn[nH]1: 0.518

**C2H5FS (±0.009 eV)**

FCCS: 0.141
C[C@@H](F)S: 0.000
CSCF: 0.242

**C11H16BNO2S2 (±0.012 eV)**

CS[C@@]12CC[C@@H](B(O)O)C[C@H]1Cc1ncsc12: 0.131
CS[C@@]12CC[C@H](B(O)O)C[C@@H]1Cc1ncsc12: 0.107
CS[C@@]12CC[C@@H](B(O)O)C[C@@H]1Cc1ncsc12: 0.000
CS[C@@]12CC[C@H](B(O)O)C[C@H]1Cc1ncsc12: 0.145

**C14H26N2O2 (±0.03 eV)**

CC(=O)N[C@@H]1CCCCCC[C@@H]1/C=N\OC(C)C: 0.584
CN[C@@H]1CCC[C@@H](NCC2CC2)C[C@H]1C(=O)OC: 0.647
CO[C@@]1(N)CNCC[C@@H]1/C=C/[C@H]1CCC[C@@H](C)O1: 0.312
C[C@@](C(N)=O)([C@H]1CCCNC1)[C@@H](CO)C1CCC1: 0.000
CC(C)(C)[C@@H]1NCC[C@@H]2CCCCC[C@@]21[N+](=O)[O-]: 1.894